# Conformers, computed (gas phase, atoms numbered as in the SMILES, hydrogens last, machine-learned potential, ±0.4 kJ/mol)

## C=C[C@@H](CCl)N/C=C/OC(F)(F)F

conformer  shape                                                                                        ΔE (kJ/mol)
1          C1-C2-C3-C4 99°; C2-C3-C4-Cl5 180°; C2-C3-N6-C7 74°; C3-N6-C7-C8 -12°; C7-C8-O9-C10 120°     0.00
2          C1-C2-C3-C4 114°; C2-C3-C4-Cl5 -179°; C2-C3-N6-C7 64°; C3-N6-C7-C8 142°; C7-C8-O9-C10 -115°  3.69
3          C1-C2-C3-C4 110°; C2-C3-C4-Cl5 65°; C2-C3-N6-C7 65°; C3-N6-C7-C8 13°; C7-C8-O9-C10 178°      6.08
4          C1-C2-C3-C4 121°; C2-C3-C4-Cl5 64°; C2-C3-N6-C7 63°; C3-N6-C7-C8 -143°; C7-C8-O9-C10 116°    6.98
5          C1-C2-C3-C4 3°; C2-C3-C4-Cl5 70°; C2-C3-N6-C7 166°; C3-N6-C7-C8 -18°; C7-C8-O9-C10 -120°     7.25

## C=C/C=C(\C(=C)C)C(=O)SC

conformer  shape                                                                     ΔE (kJ/mol)
1          C1-C2-C3-C4 180°; C3-C4-C5-C6 84°; C3-C4-C8-O9 10°; C4-C8-S10-C11 -179°   0.00
2          C1-C2-C3-C4 177°; C3-C4-C5-C6 -58°; C3-C4-C8-O9 160°; C4-C8-S10-C11 177°  1.27

## O=C(NCC1CC1)NCC(F)(F)F

conformer  shape                                                                                    ΔE (kJ/mol)
1          O1-C2-N3-C4 11°; C2-N3-C4-C5 77°; N3-C4-C5-C6 152°; O1-C2-N8-C9 10°; C2-N8-C9-C10 96°    0.00
2          O1-C2-N3-C4 12°; C2-N3-C4-C5 76°; N3-C4-C5-C6 152°; O1-C2-N8-C9 5°; C2-N8-C9-C10 -123°   0.10
3          O1-C2-N3-C4 -10°; C2-N3-C4-C5 178°; N3-C4-C5-C6 82°; O1-C2-N8-C9 -5°; C2-N8-C9-C10 125°  1.23
4          O1-C2-N3-C4 9°; C2-N3-C4-C5 78°; N3-C4-C5-C6 150°; O1-C2-N8-C9 156°; C2-N8-C9-C10 104°   4.79

## C#CCc1cc(C2CCC2)n[nH]1

conformer  shape                                 ΔE (kJ/mol)
1          C2-C3-C4-C5 -175°; C5-C6-C7-C8 51°    0.00
2          C2-C3-C4-C5 -177°; C5-C6-C7-C8 142°   0.36
3          C2-C3-C4-C5 -175°; C5-C6-C7-C8 -166°  4.33

## CSCC(=C=O)S(C)(=O)=O

conformer  shape                                                 ΔE (kJ/mol)
1          C1-S2-C3-C4 65°; S2-C3-C4-C5 -105°; C3-C4-S7-C8 -83°  0.00
2          C1-S2-C3-C4 64°; S2-C3-C4-C5 48°; C3-C4-S7-C8 -80°    3.96
3          C1-S2-C3-C4 169°; S2-C3-C4-C5 100°; C3-C4-S7-C8 83°   4.41

## COC(=O)/C=C/C=C/B(O)O

conformer  shape                                                                                      ΔE (kJ/mol)
1          C1-O2-C3-O4 0°; O2-C3-C5-C6 178°; C5-C6-C7-C8 179°; C7-C8-B9-O10 -2°; C8-B9-O10-H19 180°   0.00
2          C1-O2-C3-O4 0°; O2-C3-C5-C6 -179°; C5-C6-C7-C8 -179°; C7-C8-B9-O10 4°; C8-B9-O10-H19 1°    2.67
3          C1-O2-C3-O4 0°; O2-C3-C5-C6 -1°; C5-C6-C7-C8 179°; C7-C8-B9-O10 -1°; C8-B9-O10-H19 180°    12.27
4          C1-O2-C3-O4 0°; O2-C3-C5-C6 -179°; C5-C6-C7-C8 -24°; C7-C8-B9-O10 2°; C8-B9-O10-H19 -180°  22.54